Tautomers (computed, isolated molecules, 298.15 K, ±1.5 kJ/mol)

{"tautomer_a": "CC(=O)CCC=NO", "tautomer_b": "CC(O)=CCCN=O", "delta_h_a_to_b_kj_per_mol": 106.0, "delta_g_a_to_b_kj_per_mol": 107.7}
{"tautomer_a": "CC(=O)CCC=NO", "tautomer_b": "CC(=O)CCCN=O", "delta_h_a_to_b_kj_per_mol": 65.9, "delta_g_a_to_b_kj_per_mol": 64.1}
{"tautomer_a": "CC(=O)CCC=NO", "tautomer_b": "C=C(O)CCCN=O", "delta_h_a_to_b_kj_per_mol": 115.6, "delta_g_a_to_b_kj_per_mol": 115.9}
{"tautomer_a": "CC(=O)CCC=NO", "tautomer_b": "C=C(O)CCC=NO", "delta_h_a_to_b_kj_per_mol": 48.5, "delta_g_a_to_b_kj_per_mol": 52.7}
{"tautomer_a": "CC(=O)NC(C)=NO", "tautomer_b": "CC(=O)NC(C)N=O", "delta_h_a_to_b_kj_per_mol": 86.2, "delta_g_a_to_b_kj_per_mol": 85.0}
{"tautomer_a": "CC(=O)NC(C)=NO", "tautomer_b": "C=C(O)N=C(C)NO", "delta_h_a_to_b_kj_per_mol": 129.6, "delta_g_a_to_b_kj_per_mol": 132.9}
{"tautomer_a": "CC(=O)NC(C)=NO", "tautomer_b": "C=C(O)NC(C)N=O", "delta_h_a_to_b_kj_per_mol": 187.5, "delta_g_a_to_b_kj_per_mol": 189.1}
{"tautomer_a": "CC(=O)NC(C)=NO", "tautomer_b": "CC(O)=NC(C)=NO", "delta_h_a_to_b_kj_per_mol": 38.1, "delta_g_a_to_b_kj_per_mol": 39.2}
{"tautomer_a": "CC(=O)NCC=NO", "tautomer_b": "CC(=O)NCCN=O", "delta_h_a_to_b_kj_per_mol": 59.5, "delta_g_a_to_b_kj_per_mol": 60.3}
{"tautomer_a": "CC(=O)NCC=NO", "tautomer_b": "CC(O)=NCC=NO", "delta_h_a_to_b_kj_per_mol": 52.2, "delta_g_a_to_b_kj_per_mol": 59.5}
{"tautomer_a": "CC(=O)NCC=NO", "tautomer_b": "C=C(O)NCCN=O", "delta_h_a_to_b_kj_per_mol": 168.7, "delta_g_a_to_b_kj_per_mol": 171.0}
{"tautomer_a": "CC(=O)NCC=NO", "tautomer_b": "CC(O)=NCCN=O", "delta_h_a_to_b_kj_per_mol": 116.6, "delta_g_a_to_b_kj_per_mol": 117.7}